Distorted molecules: calculated positions (Å) and forces (kJ/mol/Å, ±0.9); atoms in the order of the SMILES, hydrogens last

**O=C(/C=C/[C@@H]1CO1)OCC(F)F**

Energy above the relaxed shape: 241.8 kJ/mol

| atom | x (Å) | y (Å) | z (Å) | Fx (kJ/mol/Å) | Fy (kJ/mol/Å) | Fz (kJ/mol/Å) |
| --- | --- | --- | --- | --- | --- | --- |
| O1 | -0.873 | -1.412 | -0.794 | 16.8 | 16.0 | -10.8 |
| C2 | -0.478 | -0.278 | -0.678 | -9.0 | -45.8 | 13.4 |
| C3 | 0.855 | 0.135 | -0.202 | -2.9 | 5.4 | -2.6 |
| C4 | 1.752 | -0.791 | 0.138 | 0.3 | -4.4 | 0.1 |
| C5 | 3.097 | -0.465 | 0.646 | 0.8 | -1.0 | -0.5 |
| C6 | 3.273 | 0.173 | 1.958 | 1.1 | -0.3 | 2.1 |
| O7 | 3.426 | 0.916 | 0.750 | 0.9 | 1.5 | -0.6 |
| O8 | -1.232 | 0.803 | -0.976 | -63.6 | 11.6 | 22.8 |
| C9 | -2.537 | 0.515 | -1.470 | 101.0 | 233.4 | -289.7 |
| C10 | -3.569 | 0.424 | -0.515 | 301.4 | -957.4 | 695.0 |
| F11 | -4.698 | -0.081 | -0.876 | -279.5 | 113.0 | -185.3 |
| F12 | -3.602 | 1.223 | 0.498 | -91.4 | 341.9 | 40.8 |
| H13 | 1.075 | 1.190 | -0.142 | 1.2 | 0.3 | 0.3 |
| H14 | 1.493 | -1.840 | 0.045 | -0.4 | 2.6 | 0.4 |
| H15 | 3.907 | -1.090 | 0.285 | -1.1 | 0.4 | -0.1 |
| H16 | 2.389 | 0.418 | 2.533 | 0.2 | -0.7 | -0.3 |
| H17 | 4.187 | 0.005 | 2.513 | -1.5 | 0.6 | -0.6 |
| H18 | -2.509 | -0.310 | -2.178 | -29.8 | -1.0 | 29.9 |
| H19 | -2.887 | 1.425 | -1.946 | 88.3 | 55.1 | -129.0 |
| H20 | -3.164 | -0.700 | 0.240 | -33.0 | 228.8 | -185.4 |

Bond to hydrogen, length, relaxed length, force on H away from its neighbour:
C3–H13 1.079 1.079 0.6
C4–H14 1.084 1.084 -2.5
C5–H15 1.085 1.085 -1.0
C6–H16 1.083 1.083 -0.5
C6–H17 1.082 1.082 -1.7
C9–H18 1.088 1.088 -19.5
C9–H19 1.085 1.085 74.3
C10–H20 1.413 1.087 -290.5

**C[S@@](=O)/C=N/OC(=O)CCN**

Energy above the relaxed shape: 445.8 kJ/mol

| atom | x (Å) | y (Å) | z (Å) | Fx (kJ/mol/Å) | Fy (kJ/mol/Å) | Fz (kJ/mol/Å) |
| --- | --- | --- | --- | --- | --- | --- |
| C1 | 3.112 | 1.791 | 1.774 | 146.4 | -598.9 | 612.6 |
| S2 | 1.682 | 2.145 | 2.931 | 465.9 | -1190.7 | -7.8 |
| O3 | 1.793 | 3.459 | 2.995 | -47.5 | 1324.1 | 117.2 |
| C4 | 0.462 | 1.625 | 1.922 | 14.6 | 95.5 | 36.2 |
| N5 | 0.469 | 0.781 | 1.069 | 208.9 | -456.9 | -454.4 |
| O6 | -0.723 | 0.411 | 0.460 | -27.0 | 119.1 | 59.6 |
| C7 | -0.599 | -0.367 | -0.700 | 771.6 | -70.7 | 391.2 |
| O8 | 0.457 | -0.870 | -1.053 | -131.7 | 128.2 | 13.0 |
| C9 | -1.822 | -0.617 | -1.135 | -719.3 | 26.3 | -725.7 |
| C10 | -1.798 | -1.733 | -2.381 | -687.8 | -49.1 | 798.5 |
| N11 | -1.543 | -2.999 | -1.620 | 140.4 | 105.7 | -191.5 |
| H12 | 3.000 | 2.264 | 0.944 | -93.3 | 280.5 | -497.6 |
| H13 | 3.180 | 0.642 | 1.664 | -33.2 | 170.5 | -37.7 |
| H14 | 4.101 | 2.009 | 2.262 | -124.9 | 34.8 | -10.2 |
| H15 | -0.333 | 2.084 | 2.240 | -497.7 | 252.4 | 140.9 |
| H16 | -2.644 | -0.809 | -0.459 | 37.7 | -24.4 | 38.8 |
| H17 | -2.152 | 0.420 | -1.647 | 45.4 | -182.6 | 91.1 |
| H18 | -1.251 | -1.422 | -3.086 | 471.0 | 179.2 | -492.7 |
| H19 | -2.873 | -1.762 | -2.793 | 144.0 | -2.9 | 72.5 |
| H20 | -0.508 | -2.999 | -1.587 | -56.2 | -18.7 | 53.4 |
| H21 | -1.699 | -3.653 | -2.361 | -27.0 | -121.3 | -7.7 |

Bond to hydrogen, length, relaxed length, force on H away from its neighbour:
C1–H12 0.962 1.087 578.2
C1–H13 1.156 1.087 -167.8
C1–H14 1.124 1.087 -107.6
C4–H15 0.972 1.087 572.6
C9–H16 1.081 1.090 -0.1
C9–H17 1.203 1.091 -208.7
C10–H18 0.945 1.095 699.2
C10–H19 1.152 1.089 -160.3
N11–H20 1.036 1.011 -54.5
N11–H21 1.001 1.009 89.2